## Enthalpies of isomers (calculated, isolated molecules, 298.15 K)

### C11H11FO3 (±0.2 kcal/mol)

isomer,relative enthalpy (kcal/mol)
O=C1OC[C@H](CF)[C@@H]1Oc1ccccc1,0.8
O=C1OC[C@H](CF)[C@H]1Oc1ccccc1,0.0

### C9H8N4 (±0.2 kcal/mol)

isomer,relative enthalpy (kcal/mol)
C(=N/c1cn[nH]c1)/c1ccccn1,6.9
C(=N\c1cn[nH]c1)/c1ccccn1,0.0

### C4H11BO2S (±0.4 kcal/mol)

isomer,relative enthalpy (kcal/mol)
COCBC[S@](C)=O,114.7
C[S@](=O)BCCCO,105.4
CB(C)CS(C)(=O)=O,70.4
CSCCCB(O)O,0.0

### C11H8F3NO2 (±0.3 kcal/mol)

isomer,relative enthalpy (kcal/mol)
O=C(O)/N=C\C=C/c1ccc(C(F)(F)F)cc1,4.9
O=C(O)/N=C/C=C\c1ccc(C(F)(F)F)cc1,3.4
O=C(O)/N=C\C=C\c1ccc(C(F)(F)F)cc1,1.7
O=C(O)/N=C/C=C/c1ccc(C(F)(F)F)cc1,0.0

### C6H13NO (±0.18 kcal/mol)

isomer,relative enthalpy (kcal/mol)
CO/C=C(/C)N(C)C,2.4
CO/C=C(\C)N(C)C,0.0

### C9H14O2 (±0.2 kcal/mol)

isomer,relative enthalpy (kcal/mol)
C#CC[C@H](O)[C@@H](O)CC(=C)C,0.9
C#CC[C@H](O)[C@H](O)CC(=C)C,0.0